**Calculated conformers (gas phase, atoms numbered as in the SMILES, hydrogens last, ±0.1 kcal/mol)**

CS[C@H]1C[C@@H]1/C=C/N(C)C:

conformer,shape,energy above the lowest (kcal/mol)
1,C1-S2-C3-C4 -144°; C4-C5-C6-C7 30°; C6-C7-N8-C9 8°,0.00
2,C1-S2-C3-C4 72°; C4-C5-C6-C7 24°; C6-C7-N8-C9 -9°,0.30
3,C1-S2-C3-C4 -145°; C4-C5-C6-C7 -111°; C6-C7-N8-C9 -8°,0.32
4,C1-S2-C3-C4 74°; C4-C5-C6-C7 -101°; C6-C7-N8-C9 145°,0.60

CS[C@H]1C[C@@H]1/C=C\N(C)C:

conformer,shape,energy above the lowest (kcal/mol)
1,C1-S2-C3-C4 -148°; C4-C5-C6-C7 160°; C6-C7-N8-C9 -8°,0.00
2,C1-S2-C3-C4 74°; C4-C5-C6-C7 -151°; C6-C7-N8-C9 16°,0.01
3,C1-S2-C3-C4 76°; C4-C5-C6-C7 -143°; C6-C7-N8-C9 -26°,0.15
4,C1-S2-C3-C4 -144°; C4-C5-C6-C7 84°; C6-C7-N8-C9 -20°,0.67
5,C1-S2-C3-C4 74°; C4-C5-C6-C7 83°; C6-C7-N8-C9 -157°,0.91

COCC(=N)c1ccc(OC)cc1:

conformer,shape,energy above the lowest (kcal/mol)
1,C1-O2-C3-C4 -180°; O2-C3-C4-N5 0°; C3-C4-C6-C7 -180°; C8-C9-O10-C11 0°; hydrogen bond N5-H···O2 2.11 Å,0.00
2,C1-O2-C3-C4 -180°; O2-C3-C4-N5 0°; C3-C4-C6-C7 180°; C8-C9-O10-C11 179°; hydrogen bond N5-H···O2 2.11 Å,0.00
3,C1-O2-C3-C4 83°; O2-C3-C4-N5 9°; C3-C4-C6-C7 -7°; C8-C9-O10-C11 0°; hydrogen bond N5-H···O2 2.19 Å,0.46
4,C1-O2-C3-C4 83°; O2-C3-C4-N5 9°; C3-C4-C6-C7 -7°; C8-C9-O10-C11 179°; hydrogen bond N5-H···O2 2.19 Å,0.49
5,C1-O2-C3-C4 62°; O2-C3-C4-N5 -124°; C3-C4-C6-C7 4°; C8-C9-O10-C11 -1°,1.64

C(=N/c1csc2c1CCC2)/C1CCCCC1:

conformer,shape,energy above the lowest (kcal/mol)
1,C1-N2-C3-C4 -84°; N2-C1-C11-C12 117°; C1 on C11 equatorial,0.00
2,C1-N2-C3-C4 -93°; N2-C1-C11-C12 -125°; C1 on C11 equatorial,0.01
3,C1-N2-C3-C4 -78°; N2-C1-C11-C12 -75°; C1 on C11 axial,1.85
4,C1-N2-C3-C4 93°; N2-C1-C11-C12 -108°; C1 on C11 axial,2.19
5,C1-N2-C3-C4 -81°; N2-C1-C11-C12 -39°; C1 on C11 equatorial,2.53

C(=N\c1csc2c1CCC2)/C1CCCCC1:

conformer,shape,energy above the lowest (kcal/mol)
1,C1-N2-C3-C4 -45°; N2-C1-C11-C12 4°; C1 on C11 equatorial,0.00
2,C1-N2-C3-C4 45°; N2-C1-C11-C12 -121°; C1 on C11 equatorial,0.18
3,C1-N2-C3-C4 -158°; N2-C1-C11-C12 -2°; C1 on C11 equatorial,0.38
4,C1-N2-C3-C4 46°; N2-C1-C11-C12 -7°; C1 on C11 axial,0.75
5,C1-N2-C3-C4 46°; N2-C1-C11-C12 -110°; C1 on C11 axial,1.99

C=C(C)[C@H](N)C(=O)NCCF:

conformer,shape,energy above the lowest (kcal/mol)
1,C1-C2-C4-N5 21°; C2-C4-N5-H18 47°; C2-C4-C6-O7 -76°; C4-C6-N8-C9 -171°; C6-N8-C9-C10 86°,0.00
2,C1-C2-C4-N5 -121°; C2-C4-N5-H18 48°; C2-C4-C6-O7 -77°; C4-C6-N8-C9 -173°; C6-N8-C9-C10 76°,0.68
3,C1-C2-C4-N5 -130°; C2-C4-N5-H18 87°; C2-C4-C6-O7 147°; C4-C6-N8-C9 -174°; C6-N8-C9-C10 82°; hydrogen bond N5-H···O7 2.16 Å,0.73
4,C1-C2-C4-N5 -109°; C2-C4-N5-H18 70°; C2-C4-C6-O7 -39°; C4-C6-N8-C9 173°; C6-N8-C9-C10 -84°,1.18
5,C1-C2-C4-N5 -131°; C2-C4-N5-H18 88°; C2-C4-C6-O7 146°; C4-C6-N8-C9 -176°; C6-N8-C9-C10 -80°; hydrogen bond N5-H···O7 2.16 Å,2.05